Proton affinities of NCC(N)O, calculated (isolated molecules, 298.15 K, from a machine-learned potential, ±1.7 kJ/mol)

ion formed: atom; proton affinity (kJ/mol)
NC(O)C[NH3+]: N; 934
NCC([NH3+])O: N; 923